# Isomers (calculated, gas phase, 298.15 K, from a machine-learned potential, ±1.2 kJ/mol)

## C11H19N3O4S

| isomer | enthalpy above the lowest of these (kJ/mol) |
| --- | --- |
| CN[C@@]1(C(=O)N[C@@H]2NCC[C@H]2C(=O)OC)CCOS1 | 5.2 |
| CN[C@@]1(C(=O)N[C@H]2NCC[C@H]2C(=O)OC)CCOS1 | 0.0 |
| CN[C@@]1(C(=O)N[C@H]2NCC[C@@H]2C(=O)OC)CCOS1 | 10.0 |
| CN[C@@]1(C(=O)N[C@@H]2NCC[C@@H]2C(=O)OC)CCOS1 | 7.4 |

## C7H12ClNO2

| isomer | enthalpy above the lowest of these (kJ/mol) |
| --- | --- |
| CC(=O)O[C@@H]1CCC[C@@H](Cl)N1 | 0.0 |
| CC(=O)O[C@@H]1CCC[C@H](Cl)N1 | 11.6 |

## C12H18N4O2S

| isomer | enthalpy above the lowest of these (kJ/mol) |
| --- | --- |
| COc1nc(/N=N/[C@@H]2CS[C@@H]3CCCCC[C@H]23)no1 | 4.3 |
| COc1nc(/N=N/[C@@H]2CS[C@@H]3CCCCC[C@@H]23)no1 | 0.0 |
| COc1nc(/N=N/[C@@H]2CS[C@H]3CCCCC[C@H]32)no1 | 2.1 |
| COc1nc(/N=N/[C@@H]2CS[C@H]3CCCCC[C@@H]32)no1 | 2.6 |